Bond dissociation enthalpies, computed (gas phase, 298.15 K, ±2 kJ/mol):

COCC(C)=CC(C)C

bond,radicals formed,bond dissociation enthalpy (kJ/mol)
C-H,COCC(C)=[C]C(C)C + [H] (hydrogen atom),453
C-H,[CH2]C(C)C=C(C)COC + [H] (hydrogen atom),427
C-C,COC[C]=CC(C)C + [CH3] (methyl radical),419
C-C,[CH]=C(C)COC + C[CH]C (isopropyl radical),414
C-H,[CH2]OCC(C)=CC(C)C + [H] (hydrogen atom),402
C-C,[CH2]OC + C[C]=CC(C)C,396
C-H,[CH2]C(=CC(C)C)COC + [H] (hydrogen atom),370
C-H,COCC(C)=C[C](C)C + [H] (hydrogen atom),356
C-O,[CH3] (methyl radical) + CC(=CC(C)C)C[O],350
C-H,CO[CH]C(C)=CC(C)C + [H] (hydrogen atom),345
C-C,C[CH]C=C(C)COC + [CH3] (methyl radical),307
C-O,C[O] (methoxy radical) + [CH2]C(C)=CC(C)C,300

c1occ(C2CC2)c1C1CC1

bond,radicals formed,bond dissociation enthalpy (kJ/mol)
C-H,[c]1occ(C2CC2)c1C1CC1 + [H] (hydrogen atom),499
C-C,[c]1cocc1C1CC1 + [CH]1CC1,497
C-H,[CH]1CC1c1cocc1C1CC1 + [H] (hydrogen atom),455
C-H,c1occ(C2CC2)c1[C]1CC1 + [H] (hydrogen atom),412

C#Cc1ccc2ccc(S(C)(=O)=O)nc2c1

bond,radicals formed,bond dissociation enthalpy (kJ/mol)
C-C,[C]#C + CS(=O)(=O)c1ccc2cc[c]cc2n1,584
C-H,[C]#Cc1ccc2ccc(S(C)(=O)=O)nc2c1 + [H] (hydrogen atom),552
C-H,C#Cc1[c]c2nc(S(C)(=O)=O)ccc2cc1 + [H] (hydrogen atom),487
C-H,C#Cc1ccc2c[c]c(S(C)(=O)=O)nc2c1 + [H] (hydrogen atom),485
C-H,C#Cc1[c]cc2ccc(S(C)(=O)=O)nc2c1 + [H] (hydrogen atom),479
C-H,C#Cc1c[c]c2ccc(S(C)(=O)=O)nc2c1 + [H] (hydrogen atom),475
C-H,C#Cc1ccc2[c]cc(S(C)(=O)=O)nc2c1 + [H] (hydrogen atom),473
C-H,C#Cc1ccc2ccc(S([CH2])(=O)=O)nc2c1 + [H] (hydrogen atom),439
C-S,C#Cc1ccc2cc[c]nc2c1 + C[S](=O)=O,316
C-S,C#Cc1ccc2ccc([S](=O)=O)nc2c1 + [CH3] (methyl radical),305

COC(=O)c1cc(N(C)C)no1

bond,radicals formed,bond dissociation enthalpy (kJ/mol)
C-H,COC(=O)c1[c]c(N(C)C)no1 + [H] (hydrogen atom),507
C-C,CO[C]=O + CN(C)c1c[c]on1,459
C-N,COC(=O)c1c[c]no1 + C[N]C,433
C-O,C[O] (methoxy radical) + CN(C)c1cc([C]=O)on1,423
C-H,[CH2]OC(=O)c1cc(N(C)C)no1 + [H] (hydrogen atom),416
C-H,[CH2]N(C)c1cc(C(=O)OC)on1 + [H] (hydrogen atom),388
C-O,[CH3] (methyl radical) + CN(C)c1cc(C([O])=O)on1,376
C-N,C[N]c1cc(C(=O)OC)on1 + [CH3] (methyl radical),317